## Bond dissociation enthalpies, calculated (gas phase, 298.15 K, machine-learned potential, ±1.9 kJ/mol)

### CSCC(=O)N(C)CO

bond	radicals formed	bond dissociation enthalpy (kJ/mol)
O-H	CSCC(=O)N(C)C[O] + hydrogen atom ([H])	451.9
C-H	[CH2]SCC(=O)N(C)CO + hydrogen atom ([H])	400.7
C-H	CSCC(=O)N(C)[CH]O + hydrogen atom ([H])	396.5
C-H	[CH2]N(CO)C(=O)CSC + hydrogen atom ([H])	395.2
C-N	CSC[C]=O + C[N]CO	392.7
C-O	[CH2]N(C)C(=O)CSC + hydroxyl radical ([OH])	390.1
C-N	C[N]C(=O)CSC + [CH2]O	387.7
C-N	CSCC(=O)[N]CO + methyl radical ([CH3])	378.1
C-H	CS[CH]C(=O)N(C)CO + hydrogen atom ([H])	369.1
C-C	[CH2]SC + CN([C]=O)CO	336.9
C-S	methyl radical ([CH3]) + CN(CO)C(=O)C[S]	319.0
C-S	C[S] + [CH2]C(=O)N(C)CO	296.7

### NCN1CC1B(O)O

bond	radicals formed	bond dissociation enthalpy (kJ/mol)
B-O	NCN1CC1[B]O + hydroxyl radical ([OH])	630.3
O-H	NCN1CC1B([O])O + hydrogen atom ([H])	484.1
C-B	NCN1[CH]C1 + O[B]O	468.2
C-H	NCN1[CH]C1B(O)O + hydrogen atom ([H])	437.9
N-H	[NH]CN1CC1B(O)O + hydrogen atom ([H])	427.2
C-H	NCN1C[C]1B(O)O + hydrogen atom ([H])	410.9
C-H	N[CH]N1CC1B(O)O + hydrogen atom ([H])	390.1
C-N	amino radical ([NH2]) + [CH2]N1CC1B(O)O	359.2
C-N	[CH2]N + OB(O)C1C[N]1	322.1

### SC1CCCCS1

bond	radicals formed	bond dissociation enthalpy (kJ/mol)
C-H	SC1C[CH]CCS1 + hydrogen atom ([H])	414.8
C-H	SC1[CH]CCCS1 + hydrogen atom ([H])	412.5
C-H	SC1CC[CH]CS1 + hydrogen atom ([H])	412.0
C-H	SC1CCC[CH]S1 + hydrogen atom ([H])	390.4
C-H	S[C]1CCCCS1 + hydrogen atom ([H])	372.0
S-H	[S]C1CCCCS1 + hydrogen atom ([H])	356.4
C-S	sulfanyl radical ([SH]) + [CH]1CCCCS1	284.7

### COCC(Cl)Cl

bond	radicals formed	bond dissociation enthalpy (kJ/mol)
C-H	[CH2]OCC(Cl)Cl + hydrogen atom ([H])	404.9
C-H	COC[C](Cl)Cl + hydrogen atom ([H])	398.0
C-H	CO[CH]C(Cl)Cl + hydrogen atom ([H])	393.0
C-O	methoxy radical (C[O]) + [CH2]C(Cl)Cl	355.9
C-O	methyl radical ([CH3]) + [O]CC(Cl)Cl	351.3
C-C	[CH2]OC + Cl[CH]Cl	347.8
C-Cl	COC[CH]Cl + chlorine atom ([Cl])	333.2